## Reaction energies, computed (isolated molecules, 298.15 K, ±0.014 to 0.03 eV)

| reaction | ΔH (eV) |
| --- | --- |
| CCCC(C)(C)C=O + water (O) ⇌ CCCC(C)(C)C(O)O | -0.250 |
| CCCC(C)(C)C=O + methane (C) ⇌ CC(C)C=O + butane (CCCC) | 0.210 |
| CCCC(C)(C)C=O + methanol (CO) ⇌ CCCC(C)(C)C(O)OC | -0.460 |
| CCCC(C)(C)C=O + hydroxylamine (NO) ⇌ CCCC(C)(C)C=NO + water (O) | -0.537 |
| Oc1ccc(Cl)[nH]1 + nitric acid (O[N+](=O)[O-]) ⇌ O=[N+]([O-])c1cc(Cl)[nH]c1O + water (O) | -1.605 |
| Oc1ccc(Cl)[nH]1 + chlorine (ClCl) ⇌ Oc1[nH]c(Cl)cc1Cl + hydrogen chloride (Cl) | -1.192 |
| Oc1ccc(Cl)[nH]1 + nitric acid (O[N+](=O)[O-]) ⇌ O=[N+]([O-])c1cc(O)[nH]c1Cl + water (O) | -1.208 |
| Oc1ccc(Cl)[nH]1 + chlorine (ClCl) ⇌ Oc1cc(Cl)c(Cl)[nH]1 + hydrogen chloride (Cl) | -1.145 |
| CCC(=O)CC(C)(C)C + water (O) ⇌ CCC(O)(O)CC(C)(C)C | -0.083 |
| CCC(=O)CC(C)(C)C + methane (C) ⇌ ethane (CC) + CC(=O)CC(C)(C)C | 0.124 |
| CCC(=O)CC(C)(C)C + methanol (CO) ⇌ CCC(O)(CC(C)(C)C)OC | -0.223 |
| CCC(=O)CC(C)(C)C + hydrogen ([H][H]) ⇌ CCC(O)CC(C)(C)C | -0.521 |
| C#CC(C)(C)CN + chlorine (ClCl) ⇌ C#CC(C)(C)C(N)Cl + hydrogen chloride (Cl) | -1.486 |
| C#CC(C)(C)CN + chlorine (ClCl) ⇌ C#CC(C)(CN)CCl + hydrogen chloride (Cl) | -1.228 |
| C#CC(C)(C)CN + methane (C) ⇌ propyne (C#CC) + CC(C)CN | 0.214 |
| C#CC(C)(C)CN + hydrogen ([H][H]) ⇌ C=CC(C)(C)CN | -1.720 |
| C=CC(C=O)C(C)(C)C + bromine (BrBr) ⇌ CC(C)(C)C(C=O)C(Br)CBr | -1.169 |
| C=CC(C=O)C(C)(C)C + 1,3-butadiene (C=CC=C) ⇌ CC(C)(C)C(C=O)C1CC=CCC1 | -1.601 |
| C=CC(C=O)C(C)(C)C + hydrogen chloride (Cl) ⇌ CC(Cl)C(C=O)C(C)(C)C | -0.632 |
| C=CC(C=O)C(C)(C)C + hydrogen chloride (Cl) ⇌ CC(C)(C)C(C=O)CCCl | -0.666 |
| FC1CCC1F + hydrogen ([H][H]) ⇌ CC(F)C(C)F | -1.557 |
| FC1CCC1F + chlorine (ClCl) ⇌ FC1CC(Cl)C1F + hydrogen chloride (Cl) | -1.125 |
| FC1CCC1F + hydrogen ([H][H]) ⇌ CCC(F)CF | -1.323 |
| FC1CCC1F + chlorine (ClCl) ⇌ FC1CCC1(F)Cl + hydrogen chloride (Cl) | -1.296 |
| N=C[SiH3] + hydrogen ([H][H]) ⇌ NC[SiH3] | -1.134 |
| CC(C)CCCCCF + methane (C) ⇌ isobutane (CC(C)C) + CCCCCF | 0.094 |
| CC(C)CCCCCF + chlorine (ClCl) ⇌ CC(C)(Cl)CCCCCF + hydrogen chloride (Cl) | -1.433 |
| CC(C)CCCCCF + methane (C) ⇌ CCCC(C)C + CCCF | 0.117 |
| CC(C)CCCCCF + chlorine (ClCl) ⇌ CC(C)CCCCC(F)Cl + hydrogen chloride (Cl) | -1.376 |